Conformers of N[C@@H]1C[C@@H](Cc2ccccc2)CC[C@H]1C(=O)O (computed, isolated molecules, atoms numbered as in the SMILES, hydrogens last, from a machine-learned potential, ±0.4 kJ/mol)

conformer  shape                                                                                                                                                       relative energy (kJ/mol)
1          H18-N1-C2-C3 -53°; C3-C4-C5-C6 -63°; C4-C5-C6-C7 -70°; C13-C14-C15-O16 125°; C14-C15-O17-H36 -179°; N1 on C2 axial; C5 on C4 equatorial; C15 on C14 axial   0.0
2          H18-N1-C2-C3 -176°; C3-C4-C5-C6 -175°; C4-C5-C6-C7 75°; C13-C14-C15-O16 126°; C14-C15-O17-H36 -179°; N1 on C2 axial; C5 on C4 equatorial; C15 on C14 axial  3.7
3          H18-N1-C2-C3 -177°; C3-C4-C5-C6 -63°; C4-C5-C6-C7 102°; C13-C14-C15-O16 128°; C14-C15-O17-H36 -178°; N1 on C2 axial; C5 on C4 equatorial; C15 on C14 axial  5.5
4          H18-N1-C2-C3 54°; C3-C4-C5-C6 60°; C4-C5-C6-C7 95°; C13-C14-C15-O16 -10°; C14-C15-O17-H36 -4°; hydrogen bond O17-H···N1 1.85 Å                              14.7
5          H18-N1-C2-C3 -47°; C3-C4-C5-C6 -173°; C4-C5-C6-C7 -104°; C13-C14-C15-O16 100°; C14-C15-O17-H36 177°                                                         14.7